Effects of one substituent (calculated, gas phase, 298.15 K, machine-learned potential, ±0.02 eV)

Bond dissociation enthalpy:

| substituent | molecule | product | bond dissociation enthalpy (eV) |
| --- | --- | --- | --- |
| H | COC(C)(C)OC | [CH3] + COC(C)(C)[O] | 3.621 |
| ethynyl | C#CCC(C)(OC)OC | C#CCC(C)([O])OC + [CH3] | 3.660 |
| methoxycarbonyl | COC(=O)CC(C)(OC)OC | COC(=O)CC(C)([O])OC + [CH3] | 3.633 |
| hydroxy | COC(C)(CO)OC | [CH3] + COC(C)([O])CO | 3.578 |
| vinyl | C=CCC(C)(OC)OC | C=CCC(C)([O])OC + [CH3] | 3.603 |
| allyl | C=CCCC(C)(OC)OC | C=CCCC(C)([O])OC + [CH3] | 3.607 |
| phenyl | COC(C)(Cc1ccccc1)OC | [CH3] + COC(C)([O])Cc1ccccc1 | 3.607 |

Deprotonation enthalpy:

| substituent | molecule | product | deprotonation enthalpy (eV) |
| --- | --- | --- | --- |
| difluoromethyl | COC(=O)CC(C(=O)O)C(F)F | COC(=O)C[C-](C(=O)O)C(F)F | 15.091 |
| tert-butyl | COC(=O)CC(C(=O)O)C(C)(C)C | COC(=O)C[C-](C(=O)O)C(C)(C)C | 15.765 |
| H | COC(=O)CCC(=O)O | COC(=O)C[CH-]C(=O)O | 15.870 |
| acetyl | COC(=O)CC(C(C)=O)C(=O)O | COC(=O)C[C-](C(C)=O)C(=O)O | 14.300 |
| acetoxy | COC(=O)CC(OC(C)=O)C(=O)O | COC(=O)C[C-](OC(C)=O)C(=O)O | 15.580 |
| cyclopropyl | COC(=O)CC(C(=O)O)C1CC1 | COC(=O)C[C-](C(=O)O)C1CC1 | 15.719 |
| methylsulfonyl | COC(=O)CC(C(=O)O)S(C)(=O)=O | COC(=O)C[C-](C(=O)O)S(C)(=O)=O | 14.505 |
| methyl | COC(=O)CC(C)C(=O)O | COC(=O)C[C-](C)C(=O)O | 15.820 |

Proton affinity:

| substituent | molecule | product | proton affinity (eV) |
| --- | --- | --- | --- |
| trifluoromethoxy | CCC(=O)C(O)OC(F)(F)F | CCC(=[OH+])C(O)OC(F)(F)F | 8.149 |
| H | CCC(=O)CO | CCC(=[OH+])CO | 8.600 |
| mercapto | CCC(=O)C(O)S | CCC(=[OH+])C(O)S | 8.556 |
| trimethylsilyl | CCC(=O)C(O)[Si](C)(C)C | CCC(=[OH+])C(O)[Si](C)(C)C | 9.169 |
| isopropenyl | C=C(C)C(O)C(=O)CC | C=C(C)C(O)C(=[OH+])CC | 8.753 |
| allyl | C=CCC(O)C(=O)CC | C=CCC(O)C(=[OH+])CC | 8.813 |
| 4-aminophenyl | CCC(=O)C(O)c1ccc(N)cc1 | CCC(=[OH+])C(O)c1ccc(N)cc1 | 9.113 |